Acidities of OC1CCCC(Cl)C1, calculated (gas phase, 298.15 K, from a machine-learned potential, ±1.9 kJ/mol)

ion formed: atom, deprotonation enthalpy (kJ/mol)
- [O-]C1CCCC(Cl)C1: O, 1531.2